A relaxed molecule: computed positions (bohr); atoms in the order of the SMILES, hydrogens last

CO/C=C\c1cccc([S@@](C)=O)c1

Bonds of each atom but hydrogen, with their lengths:
C1: O2 2.685, H14 2.048, H15 2.059, H16 2.062
O2: C1 2.685, C3 2.561
C3: O2 2.561, C4 2.532, H17 2.048
C4: C3 2.532, C5 2.760, H18 2.043
C5: C4 2.760, C6 2.651, C13 2.647
C6: C5 2.651, C7 2.622, H19 2.045
C7: C6 2.622, C8 2.630, H20 2.042
C8: C7 2.630, C9 2.619, H21 2.045
C9: C8 2.619, S10 3.383, C13 2.625
S10: C9 3.383, C11 3.402, O12 2.800
C11: S10 3.402, H22 2.057, H23 2.056, H24 2.056
O12: S10 2.800
C13: C5 2.647, C9 2.625, H25 2.040

Double bonds: C3=C4, S10=O12
Aromatic bonds: C5:C6, C5:C13, C6:C7, C7:C8, C8:C9, C9:C13

Angles: C1–O2–C3 114°, O2–C3–C4 124°, C3–C4–C5 129°, C4–C5–C6 118°, C4–C5–C13 124°, C6–C5–C13 118°, C5–C6–C7 122°, C6–C7–C8 120°, C7–C8–C9 118°, C8–C9–S10 118°, C8–C9–C13 122°, S10–C9–C13 119°, C9–S10–C11 96°, C9–S10–O12 107°, C11–S10–O12 106°, C5–C13–C9 120°

atom	x (bohr)	y (bohr)	z (bohr)
C1	-3.228	-5.581	3.947
O2	-1.662	-3.736	2.785
C3	0.543	-3.319	4.018
C4	2.318	-1.693	3.232
C5	2.327	-0.077	0.995
C6	4.423	1.496	0.592
C7	4.585	3.059	-1.507
C8	2.634	3.111	-3.270
C9	0.547	1.583	-2.858
S10	-1.965	1.636	-5.124
C11	-4.022	3.643	-3.303
O12	-1.101	3.178	-7.296
C13	0.370	-0.020	-0.787
H14	-4.910	-5.738	2.789
H15	-3.753	-4.997	5.850
H16	-2.272	-7.406	4.021
H17	0.813	-4.400	5.736
H18	3.966	-1.573	4.434
H19	5.954	1.464	1.947
H20	6.235	4.231	-1.775
H21	2.698	4.283	-4.945
H22	-4.471	2.721	-1.520
H23	-3.048	5.427	-2.992
H24	-5.724	3.928	-4.420
H25	-1.258	-1.226	-0.552